## Enthalpies of isomers of C17H26N2OS (computed, gas phase, 298.15 K, machine-learned potential, ±0.9 kcal/mol)

isomer	relative enthalpy (kcal/mol)
C[C@H](c1sncc1C(=O)NC1CCCCC1)C1CCCC1	0.0
CN(c1cccc(CCO)c1)[C@H]1CCC[C@H]2CNCS[C@@H]21	26.0
c1ccc(O[C@H]2CCSCCC[C@@H]2C[C@H]2CCCN2)nc1	30.4
CC(C)CN(C)[C@]1([C@@H](C)[C@@H]2COCc3cccnc32)CS1	44.2